Computed bond strengths of NC=CCC(F)(F)F (gas phase, 298.15 K, ±1.9 kJ/mol)

bond: radicals formed | bond dissociation enthalpy (kJ/mol)
C-N: [NH2] + [CH]=CCC(F)(F)F | 434
C-C: [CH]=CN + [CH2]C(F)(F)F | 443
C-C: [CH2]C=CN + F[C](F)F | 354
C-F: NC=CC[C](F)F + [F] | 535
N-H: [NH]C=CCC(F)(F)F + [H] | 368
C-H: N[C]=CCC(F)(F)F + [H] | 448
C-H: NC=[C]CC(F)(F)F + [H] | 470
C-H: NC=C[CH]C(F)(F)F + [H] | 358